**Deprotonation enthalpies of CC(=O)Nc1cncc(C#N)c1 (calculated, isolated molecules, 298.15 K, from a machine-learned potential, ±0.5 kcal/mol)**

ion formed	atom	deprotonation enthalpy (kcal/mol)
CC(=O)[N-]c1cncc(C#N)c1	N	332.7
[CH2-]C(=O)Nc1cncc(C#N)c1	C	354.4